Electron affinities of radicals (calculated, isolated molecules, 298.15 K, ±0.02 eV)

radical	anion	electron affinity (eV)
CCC(=O)[CH]C1CC1	CCC(=O)[CH-]C1CC1	1.605
N#C[C]1CCCCSC1	N#C[C-]1CCCCSC1	1.621
Nc1cccc(C(=O)[CH]C2CC2)c1	Nc1cccc(C(=O)[CH-]C2CC2)c1	1.816
[NH]c1cccc(C(=O)CC2CC2)c1	[NH-]c1cccc(C(=O)CC2CC2)c1	1.969
C1=NC2=C([N]1)OCCC2	c1nc2c([n-]1)OCCC2	2.130